# Heats of reaction (calculated, gas phase, 298.15 K, machine-learned potential, ±2 kJ/mol)

reaction,type,heat of reaction (kJ/mol)
N=C(N)CBr + hydrogen ([H][H]) → NC(N)CBr,hydrogenation of the C=N bond,-61
N=C(N)CBr + chlorine (ClCl) → N=C(N)C(Cl)Br + hydrogen chloride (Cl),chlorination of a saturated carbon,-100
N=C(N)CBr + hydrogen chloride (Cl) → N=C(N)CCl + hydrogen bromide (Br),exchange of bromine for chlorine,10
N=C(N)CBr + ammonia (N) → N=C(N)CN + hydrogen bromide (Br),exchange of bromine for amino,13
C=C(CF)COC=CC(C)C + bromine (BrBr) → CC(C)C=COCC(Br)(CF)CBr,addition of bromine to the C=C bond,-115
C=C(CF)COC=CC(C)C + chlorine (ClCl) → C=C(CF)C(Cl)OC=CC(C)C + hydrogen chloride (Cl),chlorination of a saturated carbon,-131
C=C(CF)COC=CC(C)C + hydrogen chloride (Cl) → C=C(CF)COCC(Cl)C(C)C,addition of hydrogen chloride to the C=C bond,-50
C=C(CF)COC=CC(C)C + methane (C) → C=C(C)CF + COC=CC(C)C,exchange of groups with methane,15